Distorted molecules, computed positions (nm) and forces (kJ/mol/nm, ±9). Atoms in the order of the SMILES, hydrogens last

C=C[C@H](CC)S/C=C\CCl

Energy above the relaxed shape: 168.7 kJ/mol

C1: at (0.2603, -0.0350, -0.0116); force (-952, -2851, 1413)
C2: at (0.1510, -0.0829, 0.0476); force (1241, -1784, 1192)
C3: at (0.0378, -0.0024, 0.0785); force (-2577, 3787, -1388)
C4: at (-0.0137, 0.0081, 0.2180); force (3032, -884, 2804)
C5: at (0.0924, 0.0755, 0.3182); force (-1937, 1353, -3247)
S6: at (-0.1076, -0.0592, -0.0209); force (-1678, -731, 3133)
C7: at (-0.0574, -0.0448, -0.1747); force (4965, 389, -2568)
C8: at (-0.1231, -0.0187, -0.2855); force (-4805, 100, 1692)
C9: at (-0.2823, -0.0021, -0.2796); force (2407, -265, 280)
Cl10: at (-0.3267, 0.1480, -0.3608); force (-194, 449, -259)
H11: at (0.3490, -0.0879, -0.0185); force (1250, -1478, -270)
H12: at (0.2740, 0.0596, -0.0386); force (-193, 3840, -1074)
H13: at (0.1413, -0.1881, 0.0915); force (496, 1320, -921)
H14: at (0.0425, 0.1083, 0.0457); force (685, -1557, 97)
H15: at (-0.1042, 0.0575, 0.2323); force (-1462, 858, -401)
H16: at (-0.0236, -0.0893, 0.2602); force (-488, -1032, 88)
H17: at (0.1033, 0.1779, 0.2831); force (140, 255, 17)
H18: at (0.0657, 0.0835, 0.4178); force (-1012, -289, 1835)
H19: at (0.1862, 0.0344, 0.3118); force (2058, -1285, -245)
H20: at (0.0591, -0.0523, -0.1895); force (-2051, -32, 372)
H21: at (-0.0831, -0.0142, -0.3788); force (1275, 128, -2232)
H22: at (-0.3130, 0.0074, -0.1738); force (-36, -338, -705)
H23: at (-0.3288, -0.0831, -0.3356); force (-164, 43, 387)

COc1ccc(CBS)cc1

Energy above the relaxed shape: 373.0 kJ/mol

C1: at (0.2535, 0.2542, -0.1552); force (3317, -2968, 3720)
O2: at (0.1899, 0.2381, -0.0220); force (4103, 3295, -2282)
C3: at (0.0887, 0.1624, -0.0153); force (-2612, -2698, 2718)
C4: at (0.0558, 0.0592, -0.1004); force (-1726, -978, -6395)
C5: at (-0.0594, -0.0239, -0.0972); force (1886, 1959, 6593)
C6: at (-0.1107, -0.0353, 0.0426); force (-370, -571, -572)
C7: at (-0.2112, -0.1486, 0.0689); force (-1710, 2886, 1071)
B8: at (-0.1366, -0.2737, 0.1141); force (-1340, 2368, -354)
S9: at (-0.1331, -0.3963, 0.0045); force (1939, -4568, -842)
C10: at (-0.0714, 0.0468, 0.1510); force (3762, 2765, -7464)
C11: at (0.0278, 0.1608, 0.1096); force (-3194, -3181, 3144)
H12: at (0.3222, 0.3383, -0.1405); force (69, -546, -73)
H13: at (0.3120, 0.1477, -0.1771); force (-1514, 2906, 102)
H14: at (0.1819, 0.2826, -0.2193); force (-2386, 434, -2639)
H15: at (0.0852, 0.0553, -0.2181); force (432, 547, 2872)
H16: at (-0.0682, -0.1044, -0.1612); force (-577, -1133, -1431)
H17: at (-0.2827, -0.1041, 0.1530); force (1136, -1209, -1615)
H18: at (-0.2665, -0.1556, -0.0241); force (-452, -342, 20)
H19: at (-0.0885, -0.2674, 0.2104); force (1665, -254, 2988)
H20: at (-0.0421, -0.4868, 0.0793); force (-1545, 1323, -1408)
H21: at (-0.1126, 0.0443, 0.2421); force (-1281, -183, 3095)
H22: at (0.0501, 0.2208, 0.2001); force (396, 151, -1246)

O=CC1=CC(=O)OC1=O

Energy above the relaxed shape: 121.5 kJ/mol

O1: at (0.0729, 0.1851, -0.1885); force (-421, 182, -7)
C2: at (-0.0201, 0.1469, -0.1216); force (1770, -1379, 562)
C3: at (0.0064, 0.0246, -0.0238); force (-13259, 9853, -3690)
C4: at (0.1010, -0.0415, -0.0014); force (10061, -7024, 2378)
C5: at (0.0630, -0.1419, 0.1011); force (181, -562, 425)
O6: at (0.1283, -0.2274, 0.1516); force (-68, 56, -24)
O7: at (-0.0705, -0.1214, 0.1333); force (-129, -266, 282)
C8: at (-0.1180, -0.0158, 0.0583); force (1171, -599, 92)
O9: at (-0.2301, 0.0237, 0.0655); force (599, 130, -339)
H10: at (-0.1195, 0.1934, -0.1270); force (-9, -270, 246)
H11: at (0.1994, -0.0350, -0.0445); force (105, -120, 74)

C=C[C@H](CF)O/C=C\Cl

Energy above the relaxed shape: 475.0 kJ/mol

C1: at (0.1939, -0.1580, 0.0822); force (-6515, 5599, -1131)
C2: at (0.0546, -0.1625, 0.0584); force (3629, -5097, 594)
C3: at (-0.0374, -0.0613, 0.0069); force (-1402, -1132, 1520)
C4: at (-0.0866, -0.0861, -0.1307); force (-665, -10982, 7846)
F5: at (-0.1883, -0.0301, -0.1563); force (-8975, 6287, -2512)
O6: at (0.0244, 0.0673, -0.0022); force (-1110, -566, 1185)
C7: at (-0.0625, 0.1660, 0.0245); force (-1593, 4029, 935)
C8: at (-0.0153, 0.2969, 0.0391); force (1497, -6436, -1049)
Cl9: at (0.1512, 0.3239, 0.0165); force (362, 433, 62)
H10: at (0.2363, -0.2403, 0.1215); force (1848, -2035, 1287)
H11: at (0.1938, -0.0460, 0.1005); force (2418, -1147, -226)
H12: at (0.0228, -0.2756, 0.0780); force (-518, 2530, -944)
H13: at (-0.1315, -0.0814, 0.0784); force (1568, 1579, -1176)
H14: at (-0.0199, -0.0802, -0.1917); force (7676, 1184, -7011)
H15: at (-0.1214, -0.2144, -0.1396); force (1424, 2709, 539)
H16: at (-0.1813, 0.1554, 0.0385); force (2909, -419, -462)
H17: at (-0.0779, 0.3720, 0.0473); force (-2554, 3465, 539)

C[S@](=O)N(CO)C(=O)O

Energy above the relaxed shape: 63.3 kJ/mol

C1: at (0.1790, -0.0160, -0.0787); force (47, 17, 15)
S2: at (0.1177, -0.0507, 0.0859); force (-127, -176, -112)
O3: at (0.1212, -0.1983, 0.0984); force (80, -73, 20)
N4: at (-0.0452, -0.0093, 0.0660); force (874, 684, 994)
C5: at (-0.0736, 0.1330, 0.1049); force (-6815, -3127, -7367)
O6: at (-0.0632, 0.2145, -0.0140); force (888, 288, 1167)
C7: at (-0.1286, -0.0755, -0.0260); force (-158, 482, 88)
O8: at (-0.2243, -0.0200, -0.0736); force (-29, -8, 23)
O9: at (-0.0953, -0.2004, -0.0543); force (73, 31, 55)
H10: at (0.2855, -0.0378, -0.0779); force (-3, -5, -11)
H11: at (0.1275, -0.0803, -0.1498); force (-11, -5, -3)
H12: at (0.1607, 0.0893, -0.0997); force (-4, 0, -4)
H13: at (-0.0163, 0.1635, 0.1750); force (3801, 1968, 4314)
H14: at (-0.1848, 0.1284, 0.1288); force (1482, 285, 342)
H15: at (-0.1330, 0.1930, -0.0768); force (-109, -360, 476)
H16: at (-0.0196, -0.2293, 0.0015); force (10, 1, 1)

COC/C=C/C=C/C=C\c1ccc(Cl)cc1

Energy above the relaxed shape: 921.9 kJ/mol

C1: at (0.0714, -0.5144, -0.0382); force (-2363, -8536, -1607)
O2: at (0.1357, -0.5258, -0.1666); force (-3017, 3134, -183)
C3: at (0.0803, -0.3951, -0.2444); force (2211, 936, 2901)
C4: at (0.1556, -0.2669, -0.1711); force (1628, -3718, -1329)
C5: at (0.0960, -0.1629, -0.1124); force (-1399, -982, -1939)
C6: at (0.1679, -0.0495, -0.0683); force (-5188, 3933, 2597)
C7: at (0.0866, 0.0652, -0.0195); force (2550, -2632, -553)
C8: at (0.1628, 0.1814, 0.0506); force (9366, -20979, -8402)
C9: at (0.1122, 0.2778, 0.0801); force (-8677, 18454, 8171)
C10: at (-0.0408, 0.3078, 0.1118); force (9161, -13822, 32)
C11: at (-0.1271, 0.2074, 0.1483); force (2394, -2777, 716)
C12: at (-0.2579, 0.2282, 0.1575); force (-2351, -2300, 2478)
C13: at (-0.3075, 0.3590, 0.1563); force (-842, -640, -927)
Cl14: at (-0.4784, 0.3952, 0.1578); force (578, -165, 346)
C15: at (-0.2154, 0.4505, 0.1250); force (141, 5226, -1267)
C16: at (-0.0804, 0.4157, 0.0927); force (-4738, 18996, -2810)
H17: at (0.0972, -0.4351, 0.0105); force (2063, 4344, 3054)
H18: at (-0.0463, -0.5138, -0.0364); force (1869, -103, -695)
H19: at (0.0981, -0.6273, 0.0179); force (-526, 3452, -1174)
H20: at (0.1410, -0.4158, -0.3375); force (-1837, 591, 392)
H21: at (-0.0370, -0.3679, -0.2260); force (2584, -1487, -1174)
H22: at (0.2711, -0.2877, -0.1687); force (-2139, 778, -24)
H23: at (-0.0160, -0.1657, -0.1263); force (1117, 583, 534)
H24: at (0.2679, -0.0612, -0.0419); force (1639, 186, 76)
H25: at (-0.0262, 0.0620, -0.0339); force (1699, 152, 70)
H26: at (0.2776, 0.1336, 0.0372); force (-2541, 2451, 870)
H27: at (0.1735, 0.3614, 0.1240); force (-596, -539, -563)
H28: at (-0.0725, 0.1129, 0.1755); force (-1318, 648, -369)
H29: at (-0.3129, 0.1405, 0.2017); force (-44, 1152, -860)
H30: at (-0.2428, 0.5673, 0.1118); force (382, -2931, 366)
H31: at (-0.0121, 0.5205, 0.0512); force (-1804, -3404, 1274)

C#CCC/N=C(\CC(F)(F)F)OC

Energy above the relaxed shape: 28.8 kJ/mol

C1: at (0.0244, 0.1000, 0.3010); force (854, 2119, 877)
C2: at (-0.0210, -0.0042, 0.2647); force (-312, -1035, -313)
C3: at (-0.0732, -0.1297, 0.2137); force (-190, -370, -541)
C4: at (-0.1064, -0.1210, 0.0633); force (1398, 1169, 528)
N5: at (0.0173, -0.1059, -0.0126); force (-326, -668, 151)
C6: at (0.0468, 0.0019, -0.0688); force (44, 2171, 362)
C7: at (-0.0280, 0.1387, -0.0651); force (-635, -1456, -1145)
C8: at (-0.1237, 0.1508, -0.1836); force (129, 151, -169)
F9: at (-0.1850, 0.2720, -0.1817); force (119, -958, 9)
F10: at (-0.0598, 0.1428, -0.3031); force (-550, -134, 851)
F11: at (-0.2187, 0.0531, -0.1803); force (593, 936, -217)
O12: at (0.1638, 0.0215, -0.1331); force (-71, -788, -282)
C13: at (0.2447, -0.0977, -0.1444); force (521, 496, 1932)
H14: at (0.0643, 0.1942, 0.3397); force (-410, -982, -441)
H15: at (-0.1640, -0.1581, 0.2660); force (-116, 78, 162)
H16: at (-0.0019, -0.2113, 0.2286); force (52, 186, 12)
H17: at (-0.1492, -0.2110, 0.0327); force (-778, -1434, -419)
H18: at (-0.1769, -0.0414, 0.0459); force (-315, 299, -34)
H19: at (-0.0868, 0.1507, 0.0237); force (-220, -85, 457)
H20: at (0.0389, 0.2209, -0.0731); force (757, 418, -30)
H21: at (0.3330, -0.0662, -0.2005); force (-219, -221, 207)
H22: at (0.1905, -0.1771, -0.1912); force (-283, -311, -419)
H23: at (0.2689, -0.1323, -0.0379); force (-42, 420, -1536)

CN(C)C(=S)Cc1ccc(C(F)(F)F)cc1

Energy above the relaxed shape: 540.5 kJ/mol

C1: at (0.0193, -0.0191, -0.2402); force (-2518, -3109, -4718)
N2: at (0.0304, 0.1227, -0.2320); force (-696, -1889, 1676)
C3: at (-0.0557, 0.2028, -0.3051); force (-4668, 523, -3477)
C4: at (0.0944, 0.1749, -0.1308); force (3124, 317, 1627)
S5: at (0.1200, 0.3294, -0.0970); force (-854, 3114, -259)
C6: at (0.1814, 0.0947, -0.0402); force (-6460, -656, 2787)
C7: at (0.0834, 0.0010, 0.0562); force (1589, 2850, -1767)
C8: at (0.1282, -0.1228, 0.0790); force (-2478, -2807, 3349)
C9: at (0.0354, -0.1966, 0.1858); force (6430, -4494, -4686)
C10: at (-0.0710, -0.1487, 0.2393); force (-453, 5037, -1582)
C11: at (-0.1516, -0.2256, 0.3233); force (-4760, 2583, 3064)
F12: at (-0.1047, -0.3315, 0.3696); force (1359, -2926, 758)
F13: at (-0.2783, -0.2540, 0.2737); force (1427, 515, 377)
F14: at (-0.1742, -0.1405, 0.4393); force (-194, -1271, -1448)
C15: at (-0.0967, -0.0037, 0.2093); force (-5241, -1619, 3386)
C16: at (-0.0361, 0.0635, 0.1175); force (4312, 2169, -3013)
H17: at (-0.1000, -0.0777, -0.2254); force (3373, 2135, -104)
H18: at (0.0456, -0.0411, -0.3588); force (-967, 210, 2587)
H19: at (0.0934, -0.0810, -0.1932); force (67, 429, 755)
H20: at (-0.1198, 0.1405, -0.3862); force (1517, 695, 1985)
H21: at (-0.1427, 0.2626, -0.2532); force (2101, -1038, -296)
H22: at (-0.0020, 0.2662, -0.3732); force (334, 794, 197)
H23: at (0.2457, 0.1430, 0.0237); force (818, 1893, 1185)
H24: at (0.2349, 0.0263, -0.0802); force (3408, -4403, -3348)
H25: at (0.2138, -0.1852, 0.0386); force (-1098, 1356, 415)
H26: at (0.0668, -0.3149, 0.1905); force (-988, 2982, 388)
H27: at (-0.1903, 0.0509, 0.2530); force (1758, -1431, -287)
H28: at (-0.0476, 0.1757, 0.0941); force (-237, -1960, 449)